## Computed isomers (isolated molecules, 298.15 K)

### C14H20N2OS (±0.3 kcal/mol)

{"isomer": "CN(C)c1ccccc1S[C@H]1CCN[C@H](C=O)C1", "enthalpy_above_the_lowest_of_these_kcal_per_mol": 0.0}
{"isomer": "CN(C)c1ccccc1S[C@H]1CCN[C@@H](C=O)C1", "enthalpy_above_the_lowest_of_these_kcal_per_mol": 0.6}

### C6H10N2O (±0.4 kcal/mol)

{"isomer": "C=C/C=C(\\N)C(=O)CN", "enthalpy_above_the_lowest_of_these_kcal_per_mol": 0.0}
{"isomer": "CC#C[C@H](N)C(=O)NC", "enthalpy_above_the_lowest_of_these_kcal_per_mol": 9.7}
{"isomer": "C#C/C(CN(C)C)=N\\O", "enthalpy_above_the_lowest_of_these_kcal_per_mol": 69.6}

### C10H15NO (±0.2 kcal/mol)

{"isomer": "CC(=O)C[C@H]1CC[C@@H](CC#N)C1", "enthalpy_above_the_lowest_of_these_kcal_per_mol": 0.0}
{"isomer": "CC(=O)C[C@H]1CC[C@H](CC#N)C1", "enthalpy_above_the_lowest_of_these_kcal_per_mol": 0.7}

### C10H9N3O (±0.6 kcal/mol)

{"isomer": "C=Cc1ccc2nc(C(N)=O)[nH]c2c1", "enthalpy_above_the_lowest_of_these_kcal_per_mol": 0.0}
{"isomer": "C=Cc1nc2ccc(C(N)=O)cc2[nH]1", "enthalpy_above_the_lowest_of_these_kcal_per_mol": 2.6}

### C12H22N2O3S2 (±0.3 kcal/mol)

{"isomer": "CC(=O)N[C@H]1SC[C@@]1(C)NS(=O)(=O)C1CCCCC1", "enthalpy_above_the_lowest_of_these_kcal_per_mol": 0.0}
{"isomer": "CC(=O)N[C@H]1SC[C@]1(C)NS(=O)(=O)C1CCCCC1", "enthalpy_above_the_lowest_of_these_kcal_per_mol": 1.5}

### C9H14O3 (±0.5 kcal/mol)

{"isomer": "C=C[C@H](O)CC(=O)CCC(C)=O", "enthalpy_above_the_lowest_of_these_kcal_per_mol": 0.0}
{"isomer": "C=CC[C@H](O)CC(=O)CC(C)=O", "enthalpy_above_the_lowest_of_these_kcal_per_mol": 2.4}
{"isomer": "CC(=O)CC(=O)C[C@H](O)C1CC1", "enthalpy_above_the_lowest_of_these_kcal_per_mol": 8.7}
{"isomer": "C=C(C)CC(=O)C[C@H](O)[C@H]1CO1", "enthalpy_above_the_lowest_of_these_kcal_per_mol": 28.5}
{"isomer": "O=C(CC1CC1)C[C@H](O)[C@@H]1CO1", "enthalpy_above_the_lowest_of_these_kcal_per_mol": 38.0}
{"isomer": "C#CCCC(=O)C[C@H](O)COC", "enthalpy_above_the_lowest_of_these_kcal_per_mol": 41.1}